Reaction enthalpies from bond strengths (calculated, isolated molecules, 298.15 K, bond dissociation enthalpies in kJ/mol, from a machine-learned potential, ±2 kJ/mol):

NNc1cc(O)on1 + Cl → NNc1noc(O)c1Cl + [H][H]
Broken: C-H in NNc1cc(O)on1 513.7, Cl-H in Cl 431.1
Formed: C-Cl in NNc1noc(O)c1Cl 425.5, H-H in [H][H] 435.4
ΔH = 944.8 - 860.9 = 83.9 kJ/mol

NNc1cccnn1 + [H][H] → Nc1cccnn1 + N
Broken: N-N in NNc1cccnn1 249.8, H-H in [H][H] 435.4
Formed: N-H in Nc1cccnn1 402.7, N-H in N 448.6
ΔH = 685.2 - 851.3 = -166.1 kJ/mol